**Effects of one substituent, computed (isolated molecules, 298.15 K, ±0.03 eV)**

**Addition of methanol to the carbonyl group with CO**

substituent	molecule	product	reaction enthalpy (eV)
4-(trifluoromethyl)phenyl	O=CC(Br)Cc1ccc(C(F)(F)F)cc1	COC(O)C(Br)Cc1ccc(C(F)(F)F)cc1	-0.645
4-chlorophenyl	O=CC(Br)Cc1ccc(Cl)cc1	COC(O)C(Br)Cc1ccc(Cl)cc1	-0.645
silyl	O=CC(Br)C[SiH3]	COC(O)C(Br)C[SiH3]	-0.612
H	CC(Br)C=O	COC(O)C(C)Br	-0.600
carboxymethyl	O=CC(Br)CCC(=O)O	COC(O)C(Br)CCC(=O)O	-0.530

**Bond dissociation enthalpy**

substituent	molecule	product	bond dissociation enthalpy (eV)
methylsulfonyl	CS(=O)(=O)CCCCC(F)(F)F	CS(=O)(=O)C[CH]CCC(F)(F)F + [H]	4.264
tert-butyl	CC(C)(C)CCCCC(F)(F)F	CC(C)(C)C[CH]CCC(F)(F)F + [H]	4.272
H	CCCCC(F)(F)F	C[CH]CCC(F)(F)F + [H]	4.291
phenyl	FC(F)(F)CCCCc1ccccc1	FC(F)(F)CC[CH]Cc1ccccc1 + [H]	4.318
trifluoromethyl	FC(F)(F)CCCCC(F)(F)F	FC(F)(F)C[CH]CCC(F)(F)F + [H]	4.338

substituent	molecule	product	bond dissociation enthalpy (eV)
cyclobutyl	COC(CO)(OC)C1CCC1	[CH3] + COC([O])(CO)C1CCC1	3.472
H	COC(CO)OC	[CH3] + COC([O])CO	3.552
cyclopropyl	COC(CO)(OC)C1CC1	[CH3] + COC([O])(CO)C1CC1	3.555
methyl	COC(C)(CO)OC	[CH3] + COC(C)([O])CO	3.578
4-fluorophenyl	COC(CO)(OC)c1ccc(F)cc1	[CH3] + COC([O])(CO)c1ccc(F)cc1	3.610